# Computed reaction energies (isolated molecules, 298.15 K, ±0.02 to 0.05 eV)

reaction	ΔH (eV)
C=CC1CC(=O)NC1=O ⇌ C#CC1CC(=O)NC1=O + [H][H]	1.865
C#CC1(Cl)CC(=O)NC1=O + Cl ⇌ C#CC1CC(=O)NC1=O + ClCl	1.038
CCCCN + CS(C)(=O)=O ⇌ CS(=O)(=O)CCCCN + C	-0.177
CS(=O)(=O)CC(Cl)CCN + Cl ⇌ CS(=O)(=O)CCCCN + ClCl	1.265
O=C(O)C(O)c1cc(CNCC(O)c2nnns2)n[nH]1 ⇌ O=C(CNCc1cc(C(O)C(=O)O)[nH]n1)c1nnns1 + [H][H]	0.740
CCNCc1cc(C(O)C(=O)O)[nH]n1 + O=Cc1nnns1 ⇌ O=C(CNCc1cc(C(O)C(=O)O)[nH]n1)c1nnns1 + C	-0.504
Cc1ccc(CC=C[Si](C)(C)CCl)cc1 + Cl ⇌ Cc1ccc(CC=C[Si](C)(C)C)cc1 + ClCl	1.103
CC=C[Si](C)(C)C + Cc1ccc(C)cc1 ⇌ Cc1ccc(CC=C[Si](C)(C)C)cc1 + C	-0.126
NC1CC=CCC1 + Cl ⇌ NC1CCC(Cl)CC1	-0.715
NC1CCC(Cl)C(Cl)C1 + Cl ⇌ NC1CCC(Cl)CC1 + ClCl	1.306
CC + CCCSSC ⇌ CSSCC(C)C + C	-0.198
CC(C)CS + CS ⇌ CSSCC(C)C + [H][H]	0.180
CC(=O)NC1CCC(Cl)(Cl)CC1 + Cl ⇌ CC(=O)NC1CCC(Cl)CC1 + ClCl	1.260
CC(=O)NC1CCC(O)CC1 + Cl ⇌ CC(=O)NC1CCC(Cl)CC1 + O	-0.251
CC(C)c1cc(C(F)(F)F)cc(O)c1Cl + Cl ⇌ CC(C)c1cc(O)cc(C(F)(F)F)c1 + ClCl	1.282
CC(CCl)c1cc(O)cc(C(F)(F)F)c1 + Cl ⇌ CC(C)c1cc(O)cc(C(F)(F)F)c1 + ClCl	1.227